Isomers (computed, gas phase, 298.15 K, from a machine-learned potential, ±0.2 kcal/mol)

C9H12F4:

isomer: enthalpy above the lowest of these (kcal/mol)
C=C[C@@H](CF)C[C@@H](C=C)C(F)(F)F: 0.0
C=C[C@@H](CF)C[C@H](C=C)C(F)(F)F: 1.4

C12H14O3:

O=C(/C=C(\O)c1ccco1)CC1CCC1: 0.0
O=C(/C=C(/O)c1ccco1)CC1CCC1: 11.1